Enthalpies of isomers (calculated, gas phase, 298.15 K, from a machine-learned potential, ±0.9 kJ/mol):

C6H10N2O4

isomer,relative enthalpy (kJ/mol)
CN(/C=C\[N+](=O)[O-])CCC(=O)O,23.1
CN(/C=C/[N+](=O)[O-])CCC(=O)O,0.0

C8H12O3

isomer,relative enthalpy (kJ/mol)
O=C(O)/C=C\[C@@H](O)C1CCC1,2.7
O=C(O)/C=C/[C@@H](O)C1CCC1,0.0

C9H15BrN2S

isomer,relative enthalpy (kJ/mol)
CC(C)[C@@H](C)[C@@H](CBr)c1cnns1,1.1
CC(C)[C@@H](C)[C@H](CBr)c1cnns1,0.0